Computed positions (Å), displacements from the relaxed shape (Å), forces (eV/Å, ±0.009) and work on the way back, half of force times distance (eV), a distorted molecule. Atoms in the order of the SMILES, hydrogens last

Nc1cccc(CC=O)c1:

atom x y z dx dy dz Fx Fy Fz work
N1 1.089 -1.961 -1.924 0.000 0.000 0.000 0.142 -0.045 0.151 0.000
C2 0.413 -0.876 -1.369 0.000 0.000 0.000 -0.967 0.097 -1.440 0.000
C3 -0.643 -0.280 -2.151 -0.020 -0.027 -0.080 1.497 2.292 6.476 0.305
C4 -1.332 0.786 -1.488 0.000 0.000 0.000 0.303 -1.102 -1.357 0.000
C5 -1.026 1.222 -0.202 0.000 0.000 0.000 0.139 -0.225 -0.167 0.000
C6 0.005 0.610 0.505 0.000 0.000 0.000 0.002 -0.021 -0.008 0.000
C7 0.337 1.021 1.916 0.000 0.000 0.000 -0.001 0.027 0.013 0.000
C8 -0.158 -0.028 2.881 0.000 0.000 0.000 -0.013 -0.034 0.016 0.000
O9 0.548 -0.625 3.656 0.000 0.000 0.000 -0.006 0.013 -0.013 0.000
C10 0.714 -0.438 -0.079 0.000 0.000 0.000 -0.217 0.105 -0.203 0.000
H11 1.097 -1.979 -2.929 0.000 0.000 0.000 0.016 -0.006 0.003 0.000
H12 2.005 -2.124 -1.542 0.000 0.000 0.000 0.046 -0.044 -0.006 0.000
H13 -0.871 -0.589 -3.069 0.000 0.000 0.000 -0.870 -1.164 -3.471 0.000
H14 -2.129 1.260 -2.041 0.000 0.000 0.000 -0.080 0.133 0.078 0.000
H15 -1.579 2.036 0.245 0.000 0.000 0.000 -0.022 -0.001 -0.040 0.000
H16 -0.165 1.962 2.152 0.000 0.000 0.000 0.006 -0.003 -0.005 0.000
H17 1.408 1.144 2.063 0.000 0.000 0.000 0.002 0.000 0.001 0.000
H18 -1.241 -0.244 2.821 0.000 0.000 0.000 0.016 0.005 0.005 0.000
H19 1.507 -0.922 0.477 0.000 0.000 0.000 0.010 -0.026 -0.033 0.000

Sum of the work: 0.305 eV. Energy above the relaxed shape: 0.293 eV